## Reaction enthalpies from bond strengths (calculated, isolated molecules, 298.15 K, bond dissociation enthalpies in kJ/mol, ±2 kJ/mol)

O=C(O)c1cc(Br)cc(CO)c1 + chloromethane (CCl) -> methane (C) + O=C(O)c1cc(Br)cc(C(O)Cl)c1
Broken: H-C in O=C(O)c1cc(Br)cc(CO)c1 345.9, C-Cl in chloromethane (CCl) 349.7
Formed: H-C in methane (C) 438.0, C-Cl in O=C(O)c1cc(Br)cc(C(O)Cl)c1 292.5
ΔH = 695.6 - 730.5 = -34.9 kJ/mol

O=C(O)c1cc(S)cc([N+](=O)[O-])c1 + chloromethane (CCl) -> methane (C) + O=C(O)c1cc([N+](=O)[O-])cc(S)c1Cl
Broken: H-C in O=C(O)c1cc(S)cc([N+](=O)[O-])c1 482.8, C-Cl in chloromethane (CCl) 349.7
Formed: H-C in methane (C) 438.0, C-Cl in O=C(O)c1cc([N+](=O)[O-])cc(S)c1Cl 389.4
ΔH = 832.5 - 827.4 = 5.1 kJ/mol

O=Cc1cc(F)cc(C(F)(F)F)c1 + methane (C) -> acetaldehyde (CC=O) + Fc1cccc(C(F)(F)F)c1
Broken: C-C in O=Cc1cc(F)cc(C(F)(F)F)c1 411.8, C-H in methane (C) 438.0
Formed: C-C in acetaldehyde (CC=O) 353.0, C-H in Fc1cccc(C(F)(F)F)c1 475.6
ΔH = 849.8 - 828.6 = 21.2 kJ/mol